**Enthalpies of isomers, calculated (gas phase, 298.15 K, machine-learned potential, ±0.2 kcal/mol)**

C12H12F3N

isomer: enthalpy above the lowest of these (kcal/mol)
C=C[C@H](N/C=C/c1ccccc1)C(F)(F)F: 0.0
C=C[C@H](N/C=C\c1ccccc1)C(F)(F)F: 0.0

C4H5F3O2

OC/C=C/OC(F)(F)F: 0.0
OC/C=C\OC(F)(F)F: 0.3